Bonds broken and formed, computed (isolated molecules, 298.15 K, bond dissociation enthalpies in kcal/mol, machine-learned potential, ±0.6 kcal/mol):

C(=C(C1CCC1)C1CC1)C1CO1 + chloromethane (CCl) → CC=C(C1CCC1)C1CC1 + chlorooxirane (ClC1CO1): ΔH 1.7 kcal/mol
  broken: C-C in C(=C(C1CCC1)C1CC1)C1CO1 107.3, C-Cl in chloromethane (CCl) 83.6
  formed: C-C in CC=C(C1CCC1)C1CC1 100.0, C-Cl in chlorooxirane (ClC1CO1) 89.2

N#Cc1ccc(CC(Cl)CCl)cc1 + hydrogen peroxide (OO) → OCCl + N#Cc1ccc(CC(O)Cl)cc1: ΔH -53.8 kcal/mol
  broken: C-C in N#Cc1ccc(CC(Cl)CCl)cc1 87.5, O-O in hydrogen peroxide (OO) 50.1
  formed: C-O in OCCl 94.6, C-O in N#Cc1ccc(CC(O)Cl)cc1 96.8

CN(C)CC(C)(C)N(C)C + hydrogen chloride (Cl) → chloromethane (CCl) + CC(CN(C)C)N(C)C: ΔH 7.3 kcal/mol
  broken: C-C in CN(C)CC(C)(C)N(C)C 77.6, Cl-H in hydrogen chloride (Cl) 103.0
  formed: C-Cl in chloromethane (CCl) 83.6, C-H in CC(CN(C)C)N(C)C 89.7